## Calculated isomers (isolated molecules, 298.15 K, machine-learned potential, ±0.012 eV)

### C12H17NO4S2

isomer	ΔH relative to the lowest isomer listed (eV)
O=C(O)C1(/C=C/N2C[C@H](S)[C@@H]3COCO[C@H]32)CSC1	0.356
O=C(O)C1(/C=C/N2C[C@H](S)[C@H]3COCO[C@@H]32)CSC1	0.335
O=C(O)C1(/C=C\N2C[C@H](S)[C@H]3COCO[C@H]32)CSC1	0.142
O=C(O)C1(/C=C/N2C[C@H](S)[C@H]3COCO[C@H]32)CSC1	0.000

### C13H14FN

isomer	ΔH relative to the lowest isomer listed (eV)
C=CC(C=C)N/C=C/c1ccc(F)cc1	0.004
C=CC(C=C)N/C=C\c1ccc(F)cc1	0.000